Bond strengths (computed, isolated molecules, 298.15 K, some bonds left out, ±2 kJ/mol):

C=COC(C=CC(=O)OC)c1ccncc1

bond: radicals formed | bond dissociation enthalpy (kJ/mol)
C-H: C=COC(C=CC(=O)OC)c1[c]cncc1 + [H] | 476.1
C-H: [CH]=COC(C=CC(=O)OC)c1ccncc1 + [H] | 472.8
C-H: C=COC(C=[C]C(=O)OC)c1ccncc1 + [H] | 467.3
C-H: C=[C]OC(C=CC(=O)OC)c1ccncc1 + [H] | 462.9
C-H: C=COC([C]=CC(=O)OC)c1ccncc1 + [H] | 461.0
C-H: C=COC(C=CC(=O)OC)c1c[c]ncc1 + [H] | 449.1
C-C: [CH]=CC(OC=C)c1ccncc1 + CO[C]=O | 444.8
C-O: [CH]=C + COC(=O)C=CC([O])c1ccncc1 | 428.4
C-O: C=COC(C=C[C]=O)c1ccncc1 + C[O] | 422.1
C-H: [CH2]OC(=O)C=CC(OC=C)c1ccncc1 + [H] | 414.3
C-C: C=CO[CH]c1ccncc1 + [CH]=CC(=O)OC | 369.5
C-O: C=COC(C=CC([O])=O)c1ccncc1 + [CH3] | 368.4
C-C: C=CO[CH]C=CC(=O)OC + [c]1ccncc1 | 343.7
C-H: C=CO[C](C=CC(=O)OC)c1ccncc1 + [H] | 316.4
C-O: C=C[O] + COC(=O)C=C[CH]c1ccncc1 | 190.3

C=COC(C=CC(C)(C)C)C(F)(F)F

C-F: C=COC(C=CC(C)(C)C)[C](F)F + [F] | 532.9
C-H: [CH]=COC(C=CC(C)(C)C)C(F)(F)F + [H] | 470.5
C-H: C=COC([C]=CC(C)(C)C)C(F)(F)F + [H] | 462.5
C-H: C=[C]OC(C=CC(C)(C)C)C(F)(F)F + [H] | 460.3
C-H: C=COC(C=[C]C(C)(C)C)C(F)(F)F + [H] | 452.8
C-H: [CH2]C(C)(C)C=CC(OC=C)C(F)(F)F + [H] | 430.2
C-O: [CH]=C + CC(C)(C)C=CC([O])C(F)(F)F | 425.4
C-C: [CH]=CC(OC=C)C(F)(F)F + C[C](C)C | 417.3
C-C: C=CO[CH]C(F)(F)F + [CH]=CC(C)(C)C | 416.4
C-H: C=CO[C](C=CC(C)(C)C)C(F)(F)F + [H] | 360.4
C-C: C=CO[CH]C=CC(C)(C)C + F[C](F)F | 341.3
C-C: C=COC(C=C[C](C)C)C(F)(F)F + [CH3] | 306.3
C-O: C=C[O] + CC(C)(C)C=C[CH]C(F)(F)F | 209.4

C=COC(C=CC(C)=O)CO

C-H: [CH]=COC(C=CC(C)=O)CO + [H] | 475.6
C-H: C=[C]OC(C=CC(C)=O)CO + [H] | 461.2
C-H: C=COC(C=[C]C(C)=O)CO + [H] | 459.1
C-H: C=COC([C]=CC(C)=O)CO + [H] | 458.4
O-H: C=COC(C=CC(C)=O)C[O] + [H] | 449.4
C-O: [CH]=C + CC(=O)C=CC([O])CO | 424.9
C-C: C=CO[CH]CO + [CH]=CC(C)=O | 415.4
C-C: [CH]=CC(CO)OC=C + C[C]=O | 404.5
C-O: [CH2]C(C=CC(C)=O)OC=C + [OH] | 403.7
C-H: C=COC([CH]O)C=CC(C)=O + [H] | 401.6
C-H: [CH2]C(=O)C=CC(CO)OC=C + [H] | 400.7
C-C: C=COC(C=C[C]=O)CO + [CH3] | 354.1
C-H: C=CO[C](C=CC(C)=O)CO + [H] | 335.5
C-C: C=CO[CH]C=CC(C)=O + [CH2]O | 283.7
C-O: C=C[O] + CC(=O)C=C[CH]CO | 216.5

C=COC(C=CC(C)=O)S(C)=O

C-H: C=COC(C=[C]C(C)=O)S(C)=O + [H] | 473.1
C-H: [CH]=COC(C=CC(C)=O)S(C)=O + [H] | 471.5
C-H: C=COC([C]=CC(C)=O)S(C)=O + [H] | 461.6
C-H: C=[C]OC(C=CC(C)=O)S(C)=O + [H] | 461.3
C-H: [CH2]S(=O)C(C=CC(C)=O)OC=C + [H] | 423.8
C-C: C=CO[CH]S(C)=O + [CH]=CC(C)=O | 417.0
C-C: [CH]=CC(OC=C)S(C)=O + C[C]=O | 405.3
C-H: [CH2]C(=O)C=CC(OC=C)S(C)=O + [H] | 405.1
C-C: C=COC(C=C[C]=O)S(C)=O + [CH3] | 356.4
C-H: C=CO[C](C=CC(C)=O)S(C)=O + [H] | 342.0
C-S: C=COC(C=CC(C)=O)[S]=O + [CH3] | 233.9
C-O: C=C[O] + CC(=O)C=C[CH]S(C)=O | 197.5
C-S: C=CO[CH]C=CC(C)=O + C[S]=O | 133.0

C=COC(C=CC(C)=O)c1ccncc1

C-H: C=COC(C=CC(C)=O)c1[c]cncc1 + [H] | 473.6
C-H: [CH]=COC(C=CC(C)=O)c1ccncc1 + [H] | 472.0
C-H: C=[C]OC(C=CC(C)=O)c1ccncc1 + [H] | 463.2
C-H: C=COC([C]=CC(C)=O)c1ccncc1 + [H] | 456.7
C-H: C=COC(C=[C]C(C)=O)c1ccncc1 + [H] | 455.3
C-H: C=COC(C=CC(C)=O)c1c[c]ncc1 + [H] | 449.5
C-O: [CH]=C + CC(=O)C=CC([O])c1ccncc1 | 429.8
C-C: [CH]=CC(OC=C)c1ccncc1 + C[C]=O | 402.5
C-H: [CH2]C(=O)C=CC(OC=C)c1ccncc1 + [H] | 400.5
C-C: C=CO[CH]c1ccncc1 + [CH]=CC(C)=O | 360.9
C-C: C=COC(C=C[C]=O)c1ccncc1 + [CH3] | 356.2
C-C: C=CO[CH]C=CC(C)=O + [c]1ccncc1 | 339.0
C-H: C=CO[C](C=CC(C)=O)c1ccncc1 + [H] | 310.9
C-O: C=C[O] + CC(=O)C=C[CH]c1ccncc1 | 187.5

C=COC(C=CC(C)C)B(O)O

B-O: C=COC([B]O)C=CC(C)C + [OH] | 632.6
O-H: C=COC(C=CC(C)C)B([O])O + [H] | 481.1
C-H: [CH]=COC(C=CC(C)C)B(O)O + [H] | 477.7
C-H: C=[C]OC(C=CC(C)C)B(O)O + [H] | 459.9
C-H: C=COC(C=[C]C(C)C)B(O)O + [H] | 455.1
C-H: C=COC([C]=CC(C)C)B(O)O + [H] | 453.4
C-H: [CH2]C(C)C=CC(OC=C)B(O)O + [H] | 427.9
C-C: [CH]=CC(OC=C)B(O)O + C[CH]C | 419.0
C-O: [CH]=C + CC(C)C=CC([O])B(O)O | 405.2
C-C: C=CO[CH]B(O)O + [CH]=CC(C)C | 378.5
C-B: C=CO[CH]C=CC(C)C + O[B]O | 361.7
C-H: C=COC(C=C[C](C)C)B(O)O + [H] | 345.5
C-H: C=CO[C](C=CC(C)C)B(O)O + [H] | 330.6
C-C: C=COC(C=C[CH]C)B(O)O + [CH3] | 309.6
C-O: C=C[O] + CC(C)C=C[CH]B(O)O | 196.0

C=COC(C=CC(C)C)CC(=O)O

C-H: [CH]=COC(C=CC(C)C)CC(=O)O + [H] | 469.6
C-H: C=COC([C]=CC(C)C)CC(=O)O + [H] | 461.3
C-O: C=COC(C=CC(C)C)C[C]=O + [OH] | 458.3
O-H: C=COC(C=CC(C)C)CC([O])=O + [H] | 456.8
C-H: C=[C]OC(C=CC(C)C)CC(=O)O + [H] | 456.6
C-H: C=COC(C=[C]C(C)C)CC(=O)O + [H] | 452.9
C-H: [CH2]C(C)C=CC(CC(=O)O)OC=C + [H] | 426.0
C-O: [CH]=C + CC(C)C=CC([O])CC(=O)O | 424.6
C-C: [CH]=CC(CC(=O)O)OC=C + C[CH]C | 418.2
C-C: C=CO[CH]CC(=O)O + [CH]=CC(C)C | 413.3
C-H: C=COC([CH]C(=O)O)C=CC(C)C + [H] | 399.3
C-C: [CH2]C(C=CC(C)C)OC=C + O=[C]O | 392.9
C-H: C=CO[C](C=CC(C)C)CC(=O)O + [H] | 356.5
C-H: C=COC(C=C[C](C)C)CC(=O)O + [H] | 346.2
C-C: C=COC(C=C[CH]C)CC(=O)O + [CH3] | 316.0
C-C: C=CO[CH]C=CC(C)C + [CH2]C(=O)O | 293.8
C-O: C=C[O] + CC(C)C=C[CH]CC(=O)O | 221.5

C=COC(C=CC(F)F)c1cccs1

C-H: C=COC(C=CC(F)F)c1cc[c]s1 + [H] | 492.2
C-H: C=COC(C=CC(F)F)c1c[c]cs1 + [H] | 483.7
C-H: C=COC(C=CC(F)F)c1[c]ccs1 + [H] | 483.2
C-H: C=COC(C=[C]C(F)F)c1cccs1 + [H] | 473.9
C-H: [CH]=COC(C=CC(F)F)c1cccs1 + [H] | 470.0
C-H: C=COC([C]=CC(F)F)c1cccs1 + [H] | 462.8
C-H: C=[C]OC(C=CC(F)F)c1cccs1 + [H] | 458.2
C-C: [CH]=CC(OC=C)c1cccs1 + F[CH]F | 441.3
C-F: C=COC(C=C[CH]F)c1cccs1 + [F] | 439.1
C-O: [CH]=C + [O]C(C=CC(F)F)c1cccs1 | 423.9
C-H: C=COC(C=C[C](F)F)c1cccs1 + [H] | 378.7
C-C: C=CO[CH]C=CC(F)F + [c]1cccs1 | 376.2
C-C: C=CO[CH]c1cccs1 + [CH]=CC(F)F | 361.5
C-H: C=CO[C](C=CC(F)F)c1cccs1 + [H] | 319.9
C-O: C=C[O] + FC(F)C=C[CH]c1cccs1 | 171.0